**Calculated bond dissociation enthalpies of Cc1cc2ccc(C(=O)O)cc2o1 (gas phase, 298.15 K, ±2 kJ/mol)**

| bond | radicals formed | bond dissociation enthalpy (kJ/mol) |
| --- | --- | --- |
| C-C | [CH3] + O=C(O)c1ccc2c[c]oc2c1 | 476 |
| C-C | Cc1cc2cc[c]cc2o1 + O=[C]O | 452 |
| C-O | Cc1cc2ccc([C]=O)cc2o1 + [OH] | 457 |
| C-H | [CH2]c1cc2ccc(C(=O)O)cc2o1 + [H] | 364 |
| C-H | Cc1[c]c2ccc(C(=O)O)cc2o1 + [H] | 503 |
| C-H | Cc1cc2[c]cc(C(=O)O)cc2o1 + [H] | 476 |
| C-H | Cc1cc2c[c]c(C(=O)O)cc2o1 + [H] | 478 |
| O-H | Cc1cc2ccc(C([O])=O)cc2o1 + [H] | 457 |
| C-H | Cc1cc2ccc(C(=O)O)[c]c2o1 + [H] | 486 |